**Computed electron affinities of radicals (isolated molecules, 298.15 K, ±0.02 eV)**

radical,anion,electron affinity (eV)
[N-]=[N+]=CC1C[C](C=O)CO1,[N-]=[N+]=CC1C[C-](C=O)CO1,2.092
[NH]c1cccnc1OC(F)(F)F,[NH-]c1cccnc1OC(F)(F)F,2.244
[O]CC(Cl)c1ccc([N+](=O)[O-])cc1,O=[N+]([O-])c1ccc(C(Cl)C[O-])cc1,2.910
[C]#Cc1ccc(C#C)cc1,[C-]#Cc1ccc(C#C)cc1,3.372